**Conformers of C#C[C@H](C=C)S/C=C/c1ccc(F)cc1 (calculated, isolated molecules, atoms numbered as in the SMILES, hydrogens last, from a machine-learned potential, ±0.4 kJ/mol)**

conformer,shape,energy above the lowest (kJ/mol)
1,C2-C3-C4-C5 -7°; C2-C3-S6-C7 61°; C3-S6-C7-C8 -146°; C7-C8-C9-C10 9°,0.00
2,C2-C3-C4-C5 -5°; C2-C3-S6-C7 63°; C3-S6-C7-C8 149°; C7-C8-C9-C10 -170°,0.75
3,C2-C3-C4-C5 -8°; C2-C3-S6-C7 -65°; C3-S6-C7-C8 -150°; C7-C8-C9-C10 -3°,4.31
4,C2-C3-C4-C5 121°; C2-C3-S6-C7 55°; C3-S6-C7-C8 140°; C7-C8-C9-C10 -14°,4.62
5,C2-C3-C4-C5 -133°; C2-C3-S6-C7 56°; C3-S6-C7-C8 -170°; C7-C8-C9-C10 -2°,9.04